**Bonds broken and formed (calculated, gas phase, 298.15 K, bond dissociation enthalpies in kJ/mol, from a machine-learned potential, ±2 kJ/mol)**

CCOC(=O)C(N)N + ClCl (chlorine) → CCOC(=O)C(N)(N)Cl + Cl (hydrogen chloride); broken C-H in CCOC(=O)C(N)N 314.3, Cl-Cl in ClCl (chlorine) 242.0; formed C-Cl in CCOC(=O)C(N)(N)Cl 271.7, H-Cl in Cl (hydrogen chloride) 431.1; ΔH 556.3 - 702.8 = -146.5 kJ/mol

CCOC(=O)C(N)NC(C)=O + [H][H] (hydrogen) → CC(N)=O (acetamide) + CCOC(=O)CN; broken N-C in CCOC(=O)C(N)NC(C)=O 323.8, H-H in [H][H] (hydrogen) 435.4; formed N-H in CC(N)=O (acetamide) 466.9, C-H in CCOC(=O)CN 338.7; ΔH 759.2 - 805.6 = -46.4 kJ/mol